Reaction enthalpies from bond strengths (calculated, isolated molecules, 298.15 K, bond dissociation enthalpies in kcal/mol, ±0.4 kcal/mol)

NN=CC(=O)O + water (O) → O=C(O)C=NO + ammonia (N): ΔH 17.2 kcal/mol
  broken: N-N in NN=CC(=O)O 69.7, O-H in water (O) 118.6
  formed: N-O in O=C(O)C=NO 63.9, N-H in ammonia (N) 107.2